Acidities, calculated (gas phase, 298.15 K, ±0.5 kcal/mol)

CCC(Br)B(O)O:

{"ion_formed": "CCC(Br)B([O-])O", "atom": "O", "deprotonation_enthalpy_kcal_per_mol": 352.1}

N=C(CCl)CC(N)=O:

{"ion_formed": "N=C([CH-]C(N)=O)CCl", "atom": "C", "deprotonation_enthalpy_kcal_per_mol": 347.7}
{"ion_formed": "N=C(CCl)CC([NH-])=O", "atom": "N", "deprotonation_enthalpy_kcal_per_mol": 350.7}

CCNS(=O)(=O)CCN:

{"ion_formed": "CC[N-]S(=O)(=O)CCN", "atom": "N", "deprotonation_enthalpy_kcal_per_mol": 345.1}
{"ion_formed": "CCNS(=O)(=O)[CH-]CN", "atom": "C", "deprotonation_enthalpy_kcal_per_mol": 365.9}

CSC(O)CC(C)=O:

{"ion_formed": "CSC(O)[CH-]C(C)=O", "atom": "C", "deprotonation_enthalpy_kcal_per_mol": 349.2}
{"ion_formed": "CSC([O-])CC(C)=O", "atom": "O", "deprotonation_enthalpy_kcal_per_mol": 350.0}
{"ion_formed": "[CH2-]C(=O)CC(O)SC", "atom": "C", "deprotonation_enthalpy_kcal_per_mol": 351.3}

CN(C)N1CCC(S)C1:

{"ion_formed": "CN(C)N1CCC([S-])C1", "atom": "S", "deprotonation_enthalpy_kcal_per_mol": 349.2}

C=CCC(CN)=NO:

{"ion_formed": "C=CCC(CN)=N[O-]", "atom": "O", "deprotonation_enthalpy_kcal_per_mol": 357.9}
{"ion_formed": "C=CCC(C[NH-])=NO", "atom": "N", "deprotonation_enthalpy_kcal_per_mol": 386.9}

CS(=O)(=O)CC(=O)CN:

{"ion_formed": "CS(=O)(=O)[CH-]C(=O)CN", "atom": "C", "deprotonation_enthalpy_kcal_per_mol": 337.9}
{"ion_formed": "CS(=O)(=O)CC(=O)[CH-]N", "atom": "C", "deprotonation_enthalpy_kcal_per_mol": 347.2}
{"ion_formed": "[CH2-]S(=O)(=O)CC(=O)CN", "atom": "C", "deprotonation_enthalpy_kcal_per_mol": 358.3}
{"ion_formed": "CS(=O)(=O)CC(=O)C[NH-]", "atom": "N", "deprotonation_enthalpy_kcal_per_mol": 370.8}

CC(=C=O)S(C)(=O)=O:

{"ion_formed": "[CH2-]S(=O)(=O)C(C)=C=O", "atom": "C", "deprotonation_enthalpy_kcal_per_mol": 359.6}

NC(=O)c1nc(S)cs1:

{"ion_formed": "[NH-]C(=O)c1nc(S)cs1", "atom": "N", "deprotonation_enthalpy_kcal_per_mol": 350.8}

COC(=O)NCC#N:

{"ion_formed": "COC(=O)[N-]CC#N", "atom": "N", "deprotonation_enthalpy_kcal_per_mol": 344.7}
{"ion_formed": "COC(=O)N[CH-]C#N", "atom": "C", "deprotonation_enthalpy_kcal_per_mol": 363.6}